# Computed reaction energies (gas phase, 298.15 K, ±5 kJ/mol)

reaction	reaction enthalpy (kJ/mol)
CC(c1cc2ccccc2cn1)C1CCC2CCCC2CC1 + methane, C = CC1CCC2CCCC2CC1 + CCc1cc2ccccc2cn1	12.7
CC(c1cc2ccccc2cn1)C1CCC2CCCC2CC1 + chlorine, ClCl = CC(c1cc2ccc(Cl)cc2cn1)C1CCC2CCCC2CC1 + hydrogen chloride, Cl	-120.5
CC(c1cc[nH]n1)C(Cn1cnc([N+](=O)[O-])n1)B(O)O + 3 hydrogen, [H][H] = CC(c1cc[nH]n1)C(Cn1cnc(N)n1)B(O)O + 2 water, O	-471.5
CC(c1cc[nH]n1)C(Cn1cnc([N+](=O)[O-])n1)B(O)O + chlorine, ClCl = CC(c1cc[nH]n1)C(B(O)O)C(Cl)n1cnc([N+](=O)[O-])n1 + hydrogen chloride, Cl	-97.6
CC(c1ccc2cc3nnccc3cc2c1)C1CCNCC1 + chlorine, ClCl = CC(c1ccc2cc3nncc(Cl)c3cc2c1)C1CCNCC1 + hydrogen chloride, Cl	-118.7
CC(c1ccc2cc3nnccc3cc2c1)C1CCNCC1 + chlorine, ClCl = CC(c1ccc2cc3nnc(Cl)cc3cc2c1)C1CCNCC1 + hydrogen chloride, Cl	-114.4
CC(c1ccc2ccsc2c1)c1cn(CNc2nnns2)cn1 + chlorine, ClCl = CC(c1cn(CNc2nnns2)cn1)c1cc2sccc2cc1Cl + hydrogen chloride, Cl	-123.5
CC(c1ccc2ccsc2c1)c1cn(CNc2nnns2)cn1 + chlorine, ClCl = CC(Cl)(c1ccc2ccsc2c1)c1cn(CNc2nnns2)cn1 + hydrogen chloride, Cl	-126.9
CC(c1ccc2nncnc2c1)C1COCOC1 + chlorine, ClCl = CC(c1ccc2nncnc2c1)C1COCOC1Cl + hydrogen chloride, Cl	-139.6
CC(c1cccc(OC(=O)c2ccc[nH]2)c1)c1nn[nH]n1 + chlorine, ClCl = O=C(Oc1cccc(C(CCl)c2nn[nH]n2)c1)c1ccc[nH]1 + hydrogen chloride, Cl	-116.8
CC(c1cccc(OC(=O)c2ccc[nH]2)c1)c1nn[nH]n1 + nitric acid, O[N+](=O)[O-] = CC(c1cccc(OC(=O)c2ccc([N+](=O)[O-])[nH]2)c1)c1nn[nH]n1 + water, O	-118.2
CC(c1cccc(OCOC(F)(F)F)c1)C1CCO1 + nitric acid, O[N+](=O)[O-] = CC(c1cc(OCOC(F)(F)F)ccc1[N+](=O)[O-])C1CCO1 + water, O	-116.3
CC(c1cccc(OCOC(F)(F)F)c1)C1CCO1 + chlorine, ClCl = FC(F)(F)OCOc1cccc(C(CCl)C2CCO2)c1 + hydrogen chloride, Cl	-115.7
CC(c1ccccc1)C1CC2CCCCC2C1 + methane, C = CC1CC2CCCCC2C1 + ethylbenzene, CCc1ccccc1	19.4
CC(c1ccccc1)C1CC2CCCCC2C1 + chlorine, ClCl = CC(Cl)(c1ccccc1)C1CC2CCCCC2C1 + hydrogen chloride, Cl	-130.9